# Bond dissociation enthalpy by substituent, computed (isolated molecules, 298.15 K, machine-learned potential, ±0.5 kcal/mol)

substituent: molecule | product | bond dissociation enthalpy (kcal/mol)
amino: Nc1ccncc1[N+](=O)[O-] | Nc1ccn[c]c1[N+](=O)[O-] + [H] | 108.1
acetamido: CC(=O)Nc1ccncc1[N+](=O)[O-] | CC(=O)Nc1ccn[c]c1[N+](=O)[O-] + [H] | 108.2
mercapto: O=[N+]([O-])c1cnccc1S | O=[N+]([O-])c1[c]nccc1S + [H] | 108.4
hydroxy: O=[N+]([O-])c1cnccc1O | O=[N+]([O-])c1[c]nccc1O + [H] | 108.4
dimethylamino: CN(C)c1ccncc1[N+](=O)[O-] | CN(C)c1ccn[c]c1[N+](=O)[O-] + [H] | 108.5
tert-butyl: CC(C)(C)c1ccncc1[N+](=O)[O-] | CC(C)(C)c1ccn[c]c1[N+](=O)[O-] + [H] | 108.8
isopropyl: CC(C)c1ccncc1[N+](=O)[O-] | CC(C)c1ccn[c]c1[N+](=O)[O-] + [H] | 108.9
carbamoyl: NC(=O)c1ccncc1[N+](=O)[O-] | NC(=O)c1ccn[c]c1[N+](=O)[O-] + [H] | 108.9
ethyl: CCc1ccncc1[N+](=O)[O-] | CCc1ccn[c]c1[N+](=O)[O-] + [H] | 109.0
benzyl: O=[N+]([O-])c1cnccc1Cc1ccccc1 | O=[N+]([O-])c1[c]nccc1Cc1ccccc1 + [H] | 109.0
methylthio: CSc1ccncc1[N+](=O)[O-] | CSc1ccn[c]c1[N+](=O)[O-] + [H] | 109.0
hydroxymethyl: O=[N+]([O-])c1cnccc1CO | O=[N+]([O-])c1[c]nccc1CO + [H] | 109.1
acetyl: CC(=O)c1ccncc1[N+](=O)[O-] | CC(=O)c1ccn[c]c1[N+](=O)[O-] + [H] | 109.1
methyl: Cc1ccncc1[N+](=O)[O-] | Cc1ccn[c]c1[N+](=O)[O-] + [H] | 109.1
phenyl: O=[N+]([O-])c1cnccc1-c1ccccc1 | O=[N+]([O-])c1[c]nccc1-c1ccccc1 + [H] | 109.1
vinyl: C=Cc1ccncc1[N+](=O)[O-] | C=Cc1ccn[c]c1[N+](=O)[O-] + [H] | 109.2
aminomethyl: NCc1ccncc1[N+](=O)[O-] | NCc1ccn[c]c1[N+](=O)[O-] + [H] | 109.2
bromo: O=[N+]([O-])c1cnccc1Br | O=[N+]([O-])c1[c]nccc1Br + [H] | 109.2
cyclopropyl: O=[N+]([O-])c1cnccc1C1CC1 | O=[N+]([O-])c1[c]nccc1C1CC1 + [H] | 109.2
H: O=[N+]([O-])c1cccnc1 (3-nitropyridine) | O=[N+]([O-])c1[c]nccc1 + [H] | 109.3
acetoxy: CC(=O)Oc1ccncc1[N+](=O)[O-] | CC(=O)Oc1ccn[c]c1[N+](=O)[O-] + [H] | 109.3
chloro: O=[N+]([O-])c1cnccc1Cl | O=[N+]([O-])c1[c]nccc1Cl + [H] | 109.3
methoxy: COc1ccncc1[N+](=O)[O-] | COc1ccn[c]c1[N+](=O)[O-] + [H] | 109.4
formyl: O=Cc1ccncc1[N+](=O)[O-] | O=Cc1ccn[c]c1[N+](=O)[O-] + [H] | 109.4
methoxycarbonyl: COC(=O)c1ccncc1[N+](=O)[O-] | COC(=O)c1ccn[c]c1[N+](=O)[O-] + [H] | 109.5
ethynyl: C#Cc1ccncc1[N+](=O)[O-] | C#Cc1ccn[c]c1[N+](=O)[O-] + [H] | 109.5
fluoro: O=[N+]([O-])c1cnccc1F | O=[N+]([O-])c1[c]nccc1F + [H] | 109.5
methylsulfonyl: CS(=O)(=O)c1ccncc1[N+](=O)[O-] | CS(=O)(=O)c1ccn[c]c1[N+](=O)[O-] + [H] | 109.5
carboxy: O=C(O)c1ccncc1[N+](=O)[O-] | O=C(O)c1ccn[c]c1[N+](=O)[O-] + [H] | 109.6
trifluoromethyl: O=[N+]([O-])c1cnccc1C(F)(F)F | O=[N+]([O-])c1[c]nccc1C(F)(F)F + [H] | 109.9
cyano: N#Cc1ccncc1[N+](=O)[O-] | N#Cc1ccn[c]c1[N+](=O)[O-] + [H] | 109.9
nitro: O=[N+]([O-])c1ccncc1[N+](=O)[O-] | O=[N+]([O-])c1[c]nccc1[N+](=O)[O-] + [H] | 110.0

methoxycarbonyl: COC(=O)C(O)(Cc1ccco1)OC | CO[C](Cc1ccco1)C(=O)OC + [OH] | 92.0
trimethylsilyl: COC(O)(Cc1ccco1)[Si](C)(C)C | CO[C](Cc1ccco1)[Si](C)(C)C + [OH] | 92.6
H: COC(O)Cc1ccco1 | CO[CH]Cc1ccco1 + [OH] | 100.2
hydroxymethyl: COC(O)(CO)Cc1ccco1 | CO[C](CO)Cc1ccco1 + [OH] | 100.9
chloro: COC(O)(Cl)Cc1ccco1 | CO[C](Cl)Cc1ccco1 + [OH] | 101.0
aminomethyl: COC(O)(CN)Cc1ccco1 | CO[C](CN)Cc1ccco1 + [OH] | 103.2

ethynyl: C#CCC(=O)OCN | C#C[CH2] + NCO[C]=O | 78.3
vinyl: C=CCC(=O)OCN | [CH2]C=C + NCO[C]=O | 78.4
phenyl: NCOC(=O)Cc1ccccc1 | NCO[C]=O + [CH2]c1ccccc1 | 79.2
cyano: N#CCC(=O)OCN | [CH2]C#N + NCO[C]=O | 81.9
dimethylamino: CN(C)CC(=O)OCN | [CH2]N(C)C + NCO[C]=O | 82.3
formyl: NCOC(=O)CC=O | NCO[C]=O + [CH2]C=O | 83.1
methylthio: CSCC(=O)OCN | [CH2]SC + NCO[C]=O | 83.6
mercapto: NCOC(=O)CS | NCO[C]=O + [CH2]S | 84.1
acetyl: CC(=O)CC(=O)OCN | [CH2]C(C)=O + NCO[C]=O | 84.7
amino: NCOC(=O)CN | NCO[C]=O + [CH2]N | 85.3
nitroamino: NCOC(=O)CN[N+](=O)[O-] | NCO[C]=O + [CH2]N[N+](=O)[O-] | 85.7
azidocarbonyl: [N-]=[N+]=NC(=O)CC(=O)OCN | [CH2]C(=O)N=[N+]=[N-] + NCO[C]=O | 85.8
methoxycarbonyl: COC(=O)CC(=O)OCN | [CH2]C(=O)OC + NCO[C]=O | 86.0
methoxy: COCC(=O)OCN | [CH2]OC + NCO[C]=O | 86.2
acetamido: CC(=O)NCC(=O)OCN | [CH2]NC(C)=O + NCO[C]=O | 86.3
chloro: NCOC(=O)CCl | NCO[C]=O + [CH2]Cl | 86.3
carboxy: NCOC(=O)CC(=O)O | NCO[C]=O + [CH2]C(=O)O | 86.4
nitro: NCOC(=O)C[N+](=O)[O-] | NCO[C]=O + [CH2][N+](=O)[O-] | 87.5
bromo: NCOC(=O)CBr | NCO[C]=O + [CH2]Br | 88.0
cyclopropyl: NCOC(=O)CC1CC1 | NCO[C]=O + [CH2]C1CC1 | 88.9
fluoro: NCOC(=O)CF | NCO[C]=O + [CH2]F | 89.6
carbamoyl: NCOC(=O)CC(N)=O | NCO[C]=O + [CH2]C(N)=O | 89.6
acetoxy: CC(=O)OCC(=O)OCN | [CH2]OC(C)=O + NCO[C]=O | 89.7
hydroxy: NCOC(=O)CO | NCO[C]=O + [CH2]O | 89.7
methyl: CCC(=O)OCN | [CH2]C + NCO[C]=O | 92.0
tert-butyl: CC(C)(C)CC(=O)OCN | [CH2]C(C)(C)C + NCO[C]=O | 92.2
trifluoromethyl: NCOC(=O)CC(F)(F)F | NCO[C]=O + [CH2]C(F)(F)F | 92.2
ethyl: CCCC(=O)OCN | [CH2]CC + NCO[C]=O | 92.3
isopropyl: CC(C)CC(=O)OCN | [CH2]C(C)C + NCO[C]=O | 92.6
H: CC(=O)OCN | [CH3] + NCO[C]=O | 92.9
methylsulfonyl: CS(=O)(=O)CC(=O)OCN | [CH2]S(C)(=O)=O + NCO[C]=O | 93.0
phosphono: NCOC(=O)CP(=O)(O)O | NCO[C]=O + [CH2]P(=O)(O)O | 93.6
aminomethyl: NCCC(=O)OCN | [CH2]CN + NCO[C]=O | 94.6
hydroxymethyl: NCOC(=O)CCO | NCO[C]=O + [CH2]CO | 94.8
benzyl: NCOC(=O)CCc1ccccc1 | NCO[C]=O + [CH2]Cc1ccccc1 | 94.9